## Conformers, calculated (gas phase, atoms numbered as in the SMILES, hydrogens last, from a machine-learned potential, ±0.1 kcal/mol)

### C=CC(N)=O

conformer	shape	relative energy (kcal/mol)
1	C1-C2-C3-N4 -179°; C2-C3-N4-H9 -2°	0.00
2	C1-C2-C3-N4 20°; C2-C3-N4-H9 172°	1.10

### CC(=O)OCOC(=O)NCC(C)C

conformer	shape	relative energy (kcal/mol)
1	C1-C2-O4-C5 177°; C2-O4-C5-O6 -82°; O4-C5-O6-C7 -83°; C5-O6-C7-O8 -8°; O6-C7-N9-C10 -176°	0.00
2	C1-C2-O4-C5 176°; C2-O4-C5-O6 -82°; O4-C5-O6-C7 -85°; C5-O6-C7-O8 -7°; O6-C7-N9-C10 175°	0.11
3	C1-C2-O4-C5 178°; C2-O4-C5-O6 -76°; O4-C5-O6-C7 -82°; C5-O6-C7-O8 -9°; O6-C7-N9-C10 -10°	1.03
4	C1-C2-O4-C5 -177°; C2-O4-C5-O6 -178°; O4-C5-O6-C7 -83°; C5-O6-C7-O8 -5°; O6-C7-N9-C10 180°	1.22
5	C1-C2-O4-C5 -179°; C2-O4-C5-O6 79°; O4-C5-O6-C7 84°; C5-O6-C7-O8 6°; O6-C7-N9-C10 -7°	1.36

### CN(C)CC(=O)N(C)CF

conformer	shape	relative energy (kcal/mol)
1	C1-N2-C4-C5 61°; N2-C4-C5-O6 -118°; C4-C5-N7-C8 175°; C5-N7-C9-F10 84°	0.00
2	C1-N2-C4-C5 58°; N2-C4-C5-O6 -120°; C4-C5-N7-C8 -178°; C5-N7-C9-F10 -95°	1.32
3	C1-N2-C4-C5 174°; N2-C4-C5-O6 115°; C4-C5-N7-C8 6°; C5-N7-C9-F10 -96°	1.93
4	C1-N2-C4-C5 -66°; N2-C4-C5-O6 1°; C4-C5-N7-C8 -173°; C5-N7-C9-F10 -81°	2.30
5	C1-N2-C4-C5 -167°; N2-C4-C5-O6 0°; C4-C5-N7-C8 -174°; C5-N7-C9-F10 -79°	3.07